Computed bond lengths and angles (isolated molecules, atoms numbered as in the SMILES, hydrogens last)

**Br[C@H]1C[C@@H]1/C=C\C1CC1**

bond: length (Å)
Br1-C2: 1.910
C2-C3: 1.492
C3-C4: 1.513
C4-C5: 1.486
C5=C6: 1.338
C6-C7: 1.471
C7-C8: 1.512
C8-C9: 1.496
C4-C2: 1.496
C9-C7: 1.510
C2-H10: 1.078
C3-H11: 1.080
C3-H12: 1.079
C4-H13: 1.083
C5-H14: 1.084
C6-H15: 1.086
C7-H16: 1.079
C8-H17: 1.079
C8-H18: 1.080
C9-H19: 1.080
C9-H20: 1.079

angle: value (degrees)
Br1-C2-C3: 119.3
Br1-C2-C4: 119.6
C3-C2-C4: 60.8
C2-C3-C4: 59.7
C3-C4-C5: 121.3
C3-C4-C2: 59.4
C5-C4-C2: 118.2
C4-C5-C6: 125.5
C5-C6-C7: 126.7
C6-C7-C8: 118.5
C6-C7-C9: 118.1
C8-C7-C9: 59.3
C7-C8-C9: 60.3
C8-C9-C7: 60.4

**CC[C@H](O)[C@H](O)CO**

bond: length (Å)
C1-C2: 1.523
C2-C3: 1.515
C3-O4: 1.430
C3-C5: 1.529
C5-O6: 1.423
C5-C7: 1.521
C7-O8: 1.419
C1-H9: 1.088
C1-H10: 1.090
C1-H11: 1.089
C2-H12: 1.092
C2-H13: 1.090
C3-H14: 1.095
O4-H15: 0.962
C5-H16: 1.092
O6-H17: 0.964
C7-H18: 1.089
C7-H19: 1.093
O8-H20: 0.965

angle: value (degrees)
C1-C2-C3: 113.5
C2-C3-O4: 106.8
C2-C3-C5: 115.3
O4-C3-C5: 109.8
C3-C5-O6: 108.2
C3-C5-C7: 114.0
O6-C5-C7: 109.4
C5-C7-O8: 111.1

**CN(C)/C=N/C(=O)CN**

bond: length (Å)
C1-N2: 1.445
N2-C3: 1.448
N2-C4: 1.333
C4=N5: 1.297
N5-C6: 1.401
C6=O7: 1.217
C6-C8: 1.516
C8-N9: 1.447
C1-H10: 1.091
C1-H11: 1.091
C1-H12: 1.086
C3-H13: 1.091
C3-H14: 1.091
C3-H15: 1.084
C4-H16: 1.089
C8-H17: 1.091
C8-H18: 1.091
N9-H19: 1.012
N9-H20: 1.012

angle: value (degrees)
C1-N2-C3: 117.1
C1-N2-C4: 121.3
C3-N2-C4: 121.6
N2-C4-N5: 123.4
C4-N5-C6: 113.6
N5-C6-O7: 126.0
N5-C6-C8: 112.1
O7-C6-C8: 121.9
C6-C8-N9: 116.0

**CN(C)/C=N\C(=O)CN**

bond: length (Å)
C1-N2: 1.448
N2-C3: 1.448
N2-C4: 1.341
C4=N5: 1.291
N5-C6: 1.378
C6=O7: 1.222
C6-C8: 1.520
C8-N9: 1.448
C1-H10: 1.090
C1-H11: 1.090
C1-H12: 1.086
C3-H13: 1.089
C3-H14: 1.089
C3-H15: 1.088
C4-H16: 1.087
C8-H17: 1.089
C8-H18: 1.093
N9-H19: 1.012
N9-H20: 1.012

angle: value (degrees)
C1-N2-C3: 117.0
C1-N2-C4: 120.2
C3-N2-C4: 122.9
N2-C4-N5: 129.9
C4-N5-C6: 124.5
N5-C6-O7: 124.7
N5-C6-C8: 113.4
O7-C6-C8: 121.7
C6-C8-N9: 115.7

**CC(=O)c1ccc(P(C)C)cc1**

bond: length (Å)
C1-C2: 1.508
C2=O3: 1.215
C2-C4: 1.495
C4:C5: 1.393
C5:C6: 1.393
C6:C7: 1.394
C7-P8: 1.835
P8-C9: 1.838
P8-C10: 1.838
C7:C11: 1.401
C11:C12: 1.384
C12:C4: 1.398
C1-H13: 1.090
C1-H14: 1.090
C1-H15: 1.085
C5-H16: 1.081
C6-H17: 1.082
C9-H18: 1.090
C9-H19: 1.090
C9-H20: 1.089
C10-H21: 1.090
C10-H22: 1.089
C10-H23: 1.090
C11-H24: 1.082
C12-H25: 1.081

angle: value (degrees)
C1-C2-O3: 120.9
C1-C2-C4: 118.6
O3-C2-C4: 120.5
C2-C4-C5: 122.3
C2-C4-C12: 118.4
C5-C4-C12: 119.2
C4-C5-C6: 120.2
C5-C6-C7: 120.9
C6-C7-P8: 118.1
C6-C7-C11: 118.5
P8-C7-C11: 123.4
C7-P8-C9: 100.2
C7-P8-C10: 100.2
C9-P8-C10: 99.0

**C[C@]12C[C@H]([Si](C)(C)C)CS[C@H]1COC[C@@H]2C(=O)Oc1ccccn1**

bond: length (Å)
C1-C2: 1.535
C2-C3: 1.540
C3-C4: 1.530
C4-Si5: 1.891
Si5-C6: 1.867
Si5-C7: 1.870
Si5-C8: 1.871
C4-C9: 1.524
C9-S10: 1.811
S10-C11: 1.817
C11-C12: 1.542
C12-O13: 1.414
O13-C14: 1.411
C14-C15: 1.538
C15-C16: 1.505
C16=O17: 1.201
C16-O18: 1.366
O18-C19: 1.385
C19:C20: 1.387
C20:C21: 1.386
C21:C22: 1.390
C22:C23: 1.387
C23:N24: 1.338
C11-C2: 1.535
N24:C19: 1.317
C15-C2: 1.558
C1-H25: 1.092
C1-H26: 1.086
C1-H27: 1.091
C3-H28: 1.097
C3-H29: 1.092
C4-H30: 1.096
C6-H31: 1.091
C6-H32: 1.091
C6-H33: 1.091
C7-H34: 1.091
C7-H35: 1.091
C7-H36: 1.091
C8-H37: 1.091
C8-H38: 1.091
C8-H39: 1.091
C9-H40: 1.094
C9-H41: 1.090
C11-H42: 1.093
C12-H43: 1.096
C12-H44: 1.088
C14-H45: 1.094
C14-H46: 1.086
C15-H47: 1.089
C20-H48: 1.079
C21-H49: 1.080
C22-H50: 1.079
C23-H51: 1.082

angle: value (degrees)
C1-C2-C3: 106.7
C1-C2-C11: 108.6
C1-C2-C15: 112.2
C3-C2-C11: 110.9
C3-C2-C15: 110.9
C11-C2-C15: 107.6
C2-C3-C4: 117.3
C3-C4-Si5: 111.0
C3-C4-C9: 111.1
Si5-C4-C9: 111.9
C4-Si5-C6: 109.0
C4-Si5-C7: 108.7
C4-Si5-C8: 110.1
C6-Si5-C7: 109.8